# Geometry and vibrations (computed, gas phase, Å, at the energy minimum)

## C=C[C@H](OC(C)=O)C(F)(F)F, C6H7F3O2

Vibrational wavenumbers, cm⁻¹: 41, 53, 63, 73, 98, 147, 205, 266, 317, 322, 368, 431, 484, 553, 574, 605, 634, 670, 741, 879, 933, 971, 982, 1013, 1016, 1073, 1093, 1161, 1203, 1230, 1266, 1304, 1324, 1351, 1397, 1414, 1472, 1480, 1487, 1700, 1814, 3069, 3112, 3145, 3155, 3184, 3185, 3251
Zero-point energy: 80.5 kcal/mol
Entropy at 298.15 K (vibrations below 60 cm^-1 counted as 60): 450.9 J/(mol K)
Rotational constants (GHz): 1.519, 0.827, 0.647

18
C=C[C@H](OC(C)=O)C(F)(F)F C6H7F3O2
F -2.34 -0.90 -1.86
C 0.84 1.04 2.62
H 0.61 -1.99 -0.95
O -0.21 -0.04 0.82
H 1.97 -1.06 -2.77
C -0.54 -0.15 -0.56
C 0.48 -0.97 -1.28
H 1.10 0.56 -2.59
F -2.81 -0.07 0.07
C 0.53 1.05 1.15
C 1.22 -0.46 -2.27
H -0.63 0.84 -1.01
C -1.92 -0.80 -0.60
O 0.87 1.88 0.36
F -1.91 -2.02 -0.06
H -0.08 1.05 3.19
H 1.44 1.91 2.86
H 1.38 0.13 2.87

## C#CCC=C=Cc1ccccc1, C12H10

Vibrational wavenumbers, cm⁻¹: 26, 31, 76, 116, 159, 200, 300, 310, 327, 407, 410, 481, 521, 555, 626, 638, 645, 654, 702, 733, 791, 827, 857, 890, 920, 933, 956, 989, 1005, 1017, 1032, 1050, 1100, 1131, 1172, 1198, 1220, 1223, 1289, 1316, 1344, 1361, 1446, 1475, 1496, 1534, 1631, 1651, 2015, 2177, 3046, 3101, 3146, 3151, 3173, 3177, 3188, 3197, 3208, 3465
Zero-point energy: 109.8 kcal/mol
Entropy at 298.15 K (vibrations below 60 cm^-1 counted as 60): 438.9 J/(mol K)
Rotational constants (GHz): 2.093, 0.423, 0.361

22
C#CCC=C=Cc1ccccc1 C12H10
C -1.04 -1.25 -0.00
H 5.18 0.11 -1.62
H -2.46 3.72 1.36
C 3.54 -1.30 -0.95
C -2.17 2.72 1.08
H 0.38 1.04 -0.41
H -1.73 -2.03 0.28
H -3.95 1.81 1.86
C -0.95 2.50 0.44
C 0.06 -1.59 -0.64
C -3.00 1.64 1.36
C -0.57 1.21 0.08
H 2.31 -2.11 0.54
H 1.20 -1.93 -2.34
C 2.46 -2.20 -0.53
H 2.77 -3.23 -0.74
H -0.30 3.33 0.22
C -1.41 0.13 0.36
H -3.27 -0.48 1.22
C -2.62 0.36 1.00
C 4.41 -0.55 -1.31
C 1.17 -1.90 -1.26

## C/C=C(/O)CCC, C6H12O

Vibrational wavenumbers, cm⁻¹: 32, 94, 119, 193, 241, 259, 296, 372, 416, 449, 528, 614, 746, 812, 835, 884, 903, 992, 1057, 1063, 1097, 1109, 1127, 1216, 1245, 1287, 1298, 1356, 1379, 1414, 1420, 1451, 1487, 1492, 1500, 1505, 1511, 1514, 1745, 3033, 3033, 3045, 3054, 3085, 3086, 3107, 3115, 3117, 3118, 3140, 3828
Zero-point energy: 107.0 kcal/mol
Entropy at 298.15 K (vibrations below 60 cm^-1 counted as 60): 382.4 J/(mol K)
Rotational constants (GHz): 3.024, 2.030, 1.468

19
C/C=C(/O)CCC C6H12O
C -1.11 0.78 -1.26
H 1.00 -0.15 2.69
C 1.54 -0.12 1.75
C 1.02 -1.16 0.80
H 0.79 0.23 -2.12
H 1.06 -2.19 1.16
H -1.70 0.23 0.75
H -2.79 1.38 -0.03
H 0.11 -2.80 -0.71
C -1.75 1.09 0.09
H 1.44 0.88 1.34
C 0.52 -0.95 -0.41
O 0.03 -1.97 -1.20
H -1.66 -0.02 -1.76
C 0.36 0.35 -1.13
H 0.92 1.13 -0.62
H -1.23 1.92 0.58
H 2.59 -0.29 1.98
H -1.16 1.66 -1.91

## C#C/C=C/C(=O)OCC(N)=O, C7H7NO3

Vibrational wavenumbers, cm⁻¹: 28, 40, 69, 95, 127, 158, 200, 249, 264, 296, 338, 407, 489, 522, 544, 558, 654, 656, 668, 729, 750, 879, 898, 990, 990, 1024, 1027, 1064, 1106, 1202, 1260, 1307, 1328, 1374, 1420, 1489, 1618, 1673, 1779, 1789, 2162, 3090, 3143, 3178, 3217, 3461, 3614, 3757
Zero-point energy: 82.5 kcal/mol
Entropy at 298.15 K (vibrations below 60 cm^-1 counted as 60): 452.3 J/(mol K)
Rotational constants (GHz): 3.668, 0.394, 0.357

18
C#C/C=C/C(=O)OCC(N)=O C7H7NO3
C 3.02 0.64 3.96
O -2.92 -0.40 -3.26
C 0.72 -0.32 -0.32
N -3.09 0.41 -1.14
C -0.95 -0.43 -1.95
H -4.06 0.62 -1.26
C 2.26 -0.09 1.55
C 1.04 0.13 1.05
H 3.33 0.93 4.93
H 2.99 -0.59 0.93
H 0.26 0.62 1.62
H -0.78 -1.50 -2.09
H -0.36 0.10 -2.70
C 2.65 0.31 2.85
O -0.56 -0.03 -0.64
H -2.62 0.61 -0.28
C -2.42 -0.13 -2.18
O 1.48 -0.88 -1.07

## C[S@](=O)[C@H](N)C(=O)NCCCO, C6H14N2O3S

Vibrational wavenumbers, cm⁻¹: 24, 54, 79, 84, 127, 178, 194, 215, 222, 256, 260, 278, 306, 332, 351, 358, 387, 477, 527, 582, 640, 702, 722, 769, 807, 834, 862, 906, 928, 953, 972, 983, 1002, 1078, 1096, 1115, 1120, 1132, 1181, 1213, 1224, 1265, 1300, 1312, 1324, 1382, 1401, 1405, 1419, 1442, 1464, 1471, 1479, 1494, 1518, 1568, 1654, 1746, 3021, 3037, 3047, 3058, 3075, 3079, 3093, 3137, 3154, 3172, 3480, 3569, 3596, 3686
Zero-point energy: 136.4 kcal/mol
Entropy at 298.15 K (vibrations below 60 cm^-1 counted as 60): 488.9 J/(mol K)
Rotational constants (GHz): 1.186, 0.600, 0.446

26
C[S@](=O)[C@H](N)C(=O)NCCCO C6H14N2O3S
S 0.72 -1.96 -0.46
H 0.29 2.80 -0.92
H -0.44 -3.87 -1.26
N -0.66 -1.68 -2.68
O -0.25 0.72 2.46
C -0.16 -3.51 -0.27
O 0.38 0.84 -2.32
H -1.60 -1.72 -3.04
H 0.26 -0.03 2.11
H -0.07 2.68 2.82
H -1.55 -1.27 -0.81
C -0.63 -1.09 -1.37
C 0.56 1.88 2.43
O 0.81 -1.37 0.91
H -0.11 -1.08 -3.30
H -0.87 3.03 0.40
H -1.02 -3.33 0.37
H -0.99 0.57 0.49
H 0.53 -4.20 0.21
H 1.58 3.20 1.10
N -0.66 1.09 -0.31
C -0.08 2.38 0.01
H 1.76 1.50 0.68
C 1.05 2.25 1.03
H 1.41 1.77 3.10
C -0.26 0.39 -1.38